Bond strengths, computed (isolated molecules, 298.15 K, from a machine-learned potential, ±2 kJ/mol):

FC1CC1(S)SCBr

bond  radicals formed                        bond dissociation enthalpy (kJ/mol)
C-Br  [CH2]SC1(S)CC1F + bromine atom, [Br]   269.6
C-S   FC1CC1([S])S + [CH2]Br                 303.0
C-S   FC1C[C]1SCBr + sulfanyl radical, [SH]  316.5
C-S   FC1C[C]1S + [S]CBr                     321.8
S-H   FC1CC1([S])SCBr + hydrogen atom, [H]   353.9
C-H   FC1CC1(S)S[CH]Br + hydrogen atom, [H]  401.0
C-H   FC1[CH]C1(S)SCBr + hydrogen atom, [H]  450.6
C-H   F[C]1CC1(S)SCBr + hydrogen atom, [H]   452.6
C-F   fluorine atom, [F] + SC1(SCBr)[CH]C1   491.4

FC1CC2CCCCC2C1

bond  radicals formed                         bond dissociation enthalpy (kJ/mol)
C-H   FC1C[C]2CCCCC2C1 + hydrogen atom, [H]   406.8
C-H   F[C]1CC2CCCCC2C1 + hydrogen atom, [H]   411.0
C-H   FC1CC2[CH]CCCC2C1 + hydrogen atom, [H]  412.8
C-H   FC1[CH]C2CCCCC2C1 + hydrogen atom, [H]  413.4
C-H   FC1CC2C[CH]CCC2C1 + hydrogen atom, [H]  413.8
C-F   fluorine atom, [F] + [CH]1CC2CCCCC2C1   471.3